Isomers (calculated, isolated molecules, 298.15 K):

C5H4F3NO2S (±0.02 eV):

{"isomer": "COc1nscc1OC(F)(F)F", "enthalpy_above_the_lowest_of_these_ev": 0.000}
{"isomer": "COc1cnc(OC(F)(F)F)s1", "enthalpy_above_the_lowest_of_these_ev": 0.246}

C4H6FNS (±0.014 eV):

{"isomer": "N#CCCSCF", "enthalpy_above_the_lowest_of_these_ev": 0.000}
{"isomer": "FC/N=C/C=C\\S", "enthalpy_above_the_lowest_of_these_ev": 0.538}

C6H8N2O2 (±0.009 eV):

{"isomer": "N#CC(=O)/C=C/[C@H](O)CN", "enthalpy_above_the_lowest_of_these_ev": 0.000}
{"isomer": "N#CC(=O)/C=C\\[C@H](O)CN", "enthalpy_above_the_lowest_of_these_ev": 0.131}

C13H14O3 (±0.03 eV):

{"isomer": "CC#CC[C@H](C(=O)O)c1ccc(OC)cc1", "enthalpy_above_the_lowest_of_these_ev": 0.000}
{"isomer": "CC#CCOC(=O)OCc1ccc(C)cc1", "enthalpy_above_the_lowest_of_these_ev": 0.002}
{"isomer": "C#CCCOC(=O)OCc1ccc(C)cc1", "enthalpy_above_the_lowest_of_these_ev": 0.019}
{"isomer": "C#CCCOC(=O)OCCc1ccccc1", "enthalpy_above_the_lowest_of_these_ev": 0.021}
{"isomer": "CC#CCOC(=O)OCCc1ccccc1", "enthalpy_above_the_lowest_of_these_ev": 0.028}
{"isomer": "CC#C[C@H](Cc1ccc(OC)cc1)C(=O)O", "enthalpy_above_the_lowest_of_these_ev": 0.057}
{"isomer": "C#CC[C@H](Cc1ccc(OC)cc1)C(=O)O", "enthalpy_above_the_lowest_of_these_ev": 0.099}
{"isomer": "C#CCC[C@H](C(=O)O)c1ccc(OC)cc1", "enthalpy_above_the_lowest_of_these_ev": 0.106}

C2H5BFNO3 (±0.008 eV):

{"isomer": "O/N=C(\\CF)B(O)O", "enthalpy_above_the_lowest_of_these_ev": 0.000}
{"isomer": "O/N=C(/CF)B(O)O", "enthalpy_above_the_lowest_of_these_ev": 0.035}

C12H9NO (±0.01 eV):

{"isomer": "N#Cc1ccc(C2=C[C@H]2[C@@H]2CO2)cc1", "enthalpy_above_the_lowest_of_these_ev": 0.000}
{"isomer": "N#Cc1ccc(C2=C[C@H]2[C@H]2CO2)cc1", "enthalpy_above_the_lowest_of_these_ev": 0.005}